## Heats of reaction, calculated (isolated molecules, 298.15 K, from a machine-learned potential, ±3 kJ/mol)

{"reaction": "NC(S)C(=O)NCC=O + chlorine (ClCl) = NC(S)C(=O)NC(Cl)C=O + hydrogen chloride (Cl)", "type": "chlorination of a saturated carbon", "heat_of_reaction_kj_per_mol": -117.6}
{"reaction": "NC(S)C(=O)NCC=O + hydrogen peroxide (OO) = NC(S)C(=O)NCC(=O)O + water (O)", "type": "oxidation of the C(=O)-H group with hydrogen peroxide", "heat_of_reaction_kj_per_mol": -367.6}
{"reaction": "NC(S)C(=O)NCCl + chlorine (ClCl) = NC(S)(Cl)C(=O)NCCl + hydrogen chloride (Cl)", "type": "chlorination of a saturated carbon", "heat_of_reaction_kj_per_mol": -123.6}
{"reaction": "NC(S)C(=O)NCCl + methane (C) = CC(=O)NCCl + NCS", "type": "exchange of groups with methane", "heat_of_reaction_kj_per_mol": 26.1}
{"reaction": "NC(S)C(=O)NCF + methane (C) = CC(N)S + O=CNCF", "type": "exchange of groups with methane", "heat_of_reaction_kj_per_mol": 35.1}
{"reaction": "NC(S)C(=O)NCF + methane (C) = CC(=O)NCF + NCS", "type": "exchange of groups with methane", "heat_of_reaction_kj_per_mol": 20.2}
{"reaction": "NCC(=O)NCB(O)O + chlorine (ClCl) = NCC(=O)NC(Cl)B(O)O + hydrogen chloride (Cl)", "type": "chlorination of a saturated carbon", "heat_of_reaction_kj_per_mol": -109.3}
{"reaction": "NCC(=O)NCB(O)O + methane (C) = ethylamine (CCN) + O=CNCB(O)O", "type": "exchange of groups with methane", "heat_of_reaction_kj_per_mol": 46.7}